## Computed conformers (gas phase, atoms numbered as in the SMILES, hydrogens last, ±0.1 kcal/mol)

### C#C[C@](O)(CB(O)O)OC

conformer: shape | ΔE (kcal/mol)
- 1: C2-C3-O4-H12 -167°; C2-C3-C5-B6 -63°; C3-C5-B6-O7 -33°; C5-B6-O7-H15 2°; C5-B6-O8-H16 177°; hydrogen bond O7-H···O9 1.94 Å | 0.00
- 2: C2-C3-O4-H12 -167°; C2-C3-C5-B6 -175°; C3-C5-B6-O7 -54°; C5-B6-O7-H15 177°; C5-B6-O8-H16 -4°; hydrogen bond O4-H···O7 1.98 Å | 0.84
- 3: C2-C3-O4-H12 34°; C2-C3-C5-B6 178°; C3-C5-B6-O7 -35°; C5-B6-O7-H15 4°; C5-B6-O8-H16 -4°; hydrogen bond O7-H···O4 1.98 Å | 3.21
- 4: C2-C3-O4-H12 62°; C2-C3-C5-B6 -178°; C3-C5-B6-O7 150°; C5-B6-O7-H15 -1°; C5-B6-O8-H16 3°; hydrogen bond O8-H···O4 2.01 Å | 4.23
- 5: C2-C3-O4-H12 63°; C2-C3-C5-B6 75°; C3-C5-B6-O7 -64°; C5-B6-O7-H15 178°; C5-B6-O8-H16 180° | 8.88

### C#C[C@](O)(CC(F)F)OC

- 1: C2-C3-O4-H12 -164°; C2-C3-C5-C6 70°; C3-C5-C6-F7 -163°; C2-C3-O9-C10 -57° | 0.00
- 2: C2-C3-O4-H12 26°; C2-C3-C5-C6 -71°; C3-C5-C6-F7 69°; C2-C3-O9-C10 -61° | 0.10
- 3: C2-C3-O4-H12 69°; C2-C3-C5-C6 -176°; C3-C5-C6-F7 83°; C2-C3-O9-C10 57° | 1.01
- 4: C2-C3-O4-H12 -178°; C2-C3-C5-C6 -62°; C3-C5-C6-F7 159°; C2-C3-O9-C10 -55° | 1.14
- 5: C2-C3-O4-H12 31°; C2-C3-C5-C6 176°; C3-C5-C6-F7 83°; C2-C3-O9-C10 -62° | 1.23

### C#C[C@](O)(C[C@@H]1CO1)OC

- 1: C2-C3-O4-H12 -162°; C2-C3-C5-C6 175°; C3-C5-C6-C7 36°; C2-C3-O9-C10 -60°; hydrogen bond O4-H···O8 1.86 Å | 0.00
- 2: C2-C3-O4-H12 -90°; C2-C3-C5-C6 57°; C3-C5-C6-C7 130°; C2-C3-O9-C10 -63°; hydrogen bond O4-H···O8 1.95 Å | 0.73
- 3: C2-C3-O4-H12 -173°; C2-C3-C5-C6 179°; C3-C5-C6-C7 -92°; C2-C3-O9-C10 -57° | 2.31
- 4: C2-C3-O4-H12 -175°; C2-C3-C5-C6 -60°; C3-C5-C6-C7 -94°; C2-C3-O9-C10 -55° | 2.31
- 5: C2-C3-O4-H12 27°; C2-C3-C5-C6 -62°; C3-C5-C6-C7 155°; C2-C3-O9-C10 -60° | 2.55

### C#C[C@](O)(C[N+](=O)[O-])OC

- 1: C2-C3-O4-H12 -165°; C2-C3-C5-N6 -175°; C3-C5-N6-O7 -50°; C2-C3-O9-C10 -62°; hydrogen bond O4-H···O7 1.94 Å | 0.00
- 2: C2-C3-O4-H12 -68°; C2-C3-C5-N6 55°; C3-C5-N6-O7 -138°; C2-C3-O9-C10 -62°; hydrogen bond O4-H···O8 2.02 Å | 1.53
- 3: C2-C3-O4-H12 -169°; C2-C3-C5-N6 -171°; C3-C5-N6-O7 -60°; C2-C3-O9-C10 55°; hydrogen bond O4-H···O7 2.03 Å | 3.50
- 4: C2-C3-O4-H12 11°; C2-C3-C5-N6 70°; C3-C5-N6-O7 -65°; C2-C3-O9-C10 -60° | 4.09
- 5: C2-C3-O4-H12 46°; C2-C3-C5-N6 -67°; C3-C5-N6-O7 -94°; C2-C3-O9-C10 -177° | 4.34

### C#C[C@](O)(Cc1ccco1)OC

- 1: C2-C3-O4-H14 -165°; C2-C3-C5-C6 -178°; C3-C5-C6-C7 114°; C2-C3-O11-C12 -59° | 0.00
- 2: C2-C3-O4-H14 -72°; C2-C3-C5-C6 55°; C3-C5-C6-C7 -119°; C2-C3-O11-C12 -61° | 1.00
- 3: C2-C3-O4-H14 18°; C2-C3-C5-C6 53°; C3-C5-C6-C7 76°; C2-C3-O11-C12 -62° | 1.74
- 4: C2-C3-O4-H14 29°; C2-C3-C5-C6 -57°; C3-C5-C6-C7 -70°; C2-C3-O11-C12 -60° | 2.12
- 5: C2-C3-O4-H14 51°; C2-C3-C5-C6 -63°; C3-C5-C6-C7 91°; C2-C3-O11-C12 180° | 2.20

### C#CC[C@](O)(C#C)OC

- 1: C2-C3-C4-O5 -52°; C3-C4-O5-H13 49°; C3-C4-O8-C9 179° | 0.00
- 2: C2-C3-C4-O5 65°; C3-C4-O5-H13 -137°; C3-C4-O8-C9 -176° | 1.90
- 3: C2-C3-C4-O5 180°; C3-C4-O5-H13 -149°; C3-C4-O8-C9 -178° | 2.20
- 4: C2-C3-C4-O5 177°; C3-C4-O5-H13 61°; C3-C4-O8-C9 175° | 2.28
- 5: C2-C3-C4-O5 -62°; C3-C4-O5-H13 63°; C3-C4-O8-C9 58° | 3.04